Bond dissociation enthalpy by substituent (calculated, isolated molecules, 298.15 K, ±0.5 kcal/mol)

substituent,molecule,product,bond dissociation enthalpy (kcal/mol)
formyl,O=CC1CCN(Cl)C(=O)C1,O=CC1C[CH]N(Cl)C(=O)C1 + [H],93.2
chloro,O=C1CC(Cl)CCN1Cl,O=C1CC(Cl)C[CH]N1Cl + [H],93.6
isopropyl,CC(C)C1CCN(Cl)C(=O)C1,CC(C)C1C[CH]N(Cl)C(=O)C1 + [H],93.1
carboxy,O=C(O)C1CCN(Cl)C(=O)C1,O=C(O)C1C[CH]N(Cl)C(=O)C1 + [H],93.1
acetyl,CC(=O)C1CCN(Cl)C(=O)C1,CC(=O)C1C[CH]N(Cl)C(=O)C1 + [H],93.2
dimethylamino,CN(C)C1CCN(Cl)C(=O)C1,CN(C)C1C[CH]N(Cl)C(=O)C1 + [H],93.2
carbamoyl,NC(=O)C1CCN(Cl)C(=O)C1,NC(=O)C1C[CH]N(Cl)C(=O)C1 + [H],93.3
tert-butyl,CC(C)(C)C1CCN(Cl)C(=O)C1,CC(C)(C)C1C[CH]N(Cl)C(=O)C1 + [H],93.3
methylsulfonyl,CS(=O)(=O)C1CCN(Cl)C(=O)C1,CS(=O)(=O)C1C[CH]N(Cl)C(=O)C1 + [H],93.4
hydroxymethyl,O=C1CC(CO)CCN1Cl,O=C1CC(CO)C[CH]N1Cl + [H],93.3
nitro,O=C1CC([N+](=O)[O-])CCN1Cl,O=C1CC([N+](=O)[O-])C[CH]N1Cl + [H],93.6
acetamido,CC(=O)NC1CCN(Cl)C(=O)C1,CC(=O)NC1C[CH]N(Cl)C(=O)C1 + [H],94.7
mercapto,O=C1CC(S)CCN1Cl,O=C1CC(S)C[CH]N1Cl + [H],93.1
methylthio,CSC1CCN(Cl)C(=O)C1,CSC1C[CH]N(Cl)C(=O)C1 + [H],93.2
ethynyl,C#CC1CCN(Cl)C(=O)C1,C#CC1C[CH]N(Cl)C(=O)C1 + [H],93.1
ethyl,CCC1CCN(Cl)C(=O)C1,CCC1C[CH]N(Cl)C(=O)C1 + [H],93.1
acetoxy,CC(=O)OC1CCN(Cl)C(=O)C1,CC(=O)OC1C[CH]N(Cl)C(=O)C1 + [H],93.8
methoxy,COC1CCN(Cl)C(=O)C1,COC1C[CH]N(Cl)C(=O)C1 + [H],94.1
vinyl,C=CC1CCN(Cl)C(=O)C1,C=CC1C[CH]N(Cl)C(=O)C1 + [H],93.3
benzyl,O=C1CC(Cc2ccccc2)CCN1Cl,O=C1CC(Cc2ccccc2)C[CH]N1Cl + [H],93.2
cyclopropyl,O=C1CC(C2CC2)CCN1Cl,O=C1CC(C2CC2)C[CH]N1Cl + [H],93.1
hydroxy,O=C1CC(O)CCN1Cl,O=C1CC(O)C[CH]N1Cl + [H],94.1
H,O=C1CCCCN1Cl,O=C1CCC[CH]N1Cl + [H],93.2
cyano,N#CC1CCN(Cl)C(=O)C1,N#CC1C[CH]N(Cl)C(=O)C1 + [H],93.2
methoxycarbonyl,COC(=O)C1CCN(Cl)C(=O)C1,COC(=O)C1C[CH]N(Cl)C(=O)C1 + [H],93.2
fluoro,O=C1CC(F)CCN1Cl,O=C1CC(F)C[CH]N1Cl + [H],94.1
trifluoromethyl,O=C1CC(C(F)(F)F)CCN1Cl,O=C1CC(C(F)(F)F)C[CH]N1Cl + [H],93.3
methyl,CC1CCN(Cl)C(=O)C1,CC1C[CH]N(Cl)C(=O)C1 + [H],93.1
aminomethyl,NCC1CCN(Cl)C(=O)C1,NCC1C[CH]N(Cl)C(=O)C1 + [H],93.3
amino,NC1CCN(Cl)C(=O)C1,NC1C[CH]N(Cl)C(=O)C1 + [H],93.6
bromo,O=C1CC(Br)CCN1Cl,O=C1CC(Br)C[CH]N1Cl + [H],93.6
phenyl,O=C1CC(c2ccccc2)CCN1Cl,O=C1CC(c2ccccc2)C[CH]N1Cl + [H],93.3